## Conformers of CON1CC[C@H](S)C1, computed (gas phase, atoms numbered as in the SMILES, hydrogens last, from a machine-learned potential, ±0.1 kcal/mol)

conformer: shape | energy above the lowest (kcal/mol)
1: C1-O2-N3-C4 -127°; C5-C6-S7-H17 -62° | 0.00
2: C1-O2-N3-C4 125°; C5-C6-S7-H17 -61° | 0.68
3: C1-O2-N3-C4 -125°; C5-C6-S7-H17 -61° | 0.83
4: C1-O2-N3-C4 -129°; C5-C6-S7-H17 72° | 1.04
5: C1-O2-N3-C4 -149°; C5-C6-S7-H17 171° | 1.41